Conformers of Clc1ccc(-c2cc(C3CCC3)[nH]n2)cc1 (calculated, isolated molecules, atoms numbered as in the SMILES, hydrogens last, from a machine-learned potential, ±0.4 kJ/mol)

conformer: shape | energy above the lowest (kJ/mol)
1: C4-C5-C6-C7 -180°; C7-C8-C9-C10 52° | 0.00
2: C4-C5-C6-C7 0°; C7-C8-C9-C10 -127° | 0.52
3: C4-C5-C6-C7 -179°; C7-C8-C9-C10 42° | 1.85
4: C4-C5-C6-C7 1°; C7-C8-C9-C10 -85° | 3.45
5: C4-C5-C6-C7 -14°; C7-C8-C9-C10 -21° | 4.19